Computed geometry and vibrations of COCC(=O)C[C@H](O)CCO, C7H14O4 (gas phase, Å, at the energy minimum):

Harmonic vibrations (cm^-1): 26, 52, 65, 99, 121, 132, 176, 201, 237, 286, 325, 392, 405, 427, 471, 520, 544, 558, 590, 603, 820, 846, 868, 914, 944, 979, 1004, 1063, 1105, 1113, 1130, 1142, 1183, 1191, 1202, 1230, 1244, 1254, 1310, 1322, 1341, 1370, 1385, 1396, 1404, 1434, 1455, 1466, 1471, 1474, 1489, 1503, 1516, 1520, 1756, 2985, 2997, 2997, 3028, 3032, 3036, 3061, 3084, 3090, 3092, 3092, 3151, 3769, 3781
Zero-point energy: 134.8 kcal/mol
Entropy at 298.15 K (vibrations below 60 cm^-1 counted as 60): 467.9 J/(mol K)
Rotational constants (GHz): 2.447, 0.461, 0.413

25
COCC(=O)C[C@H](O)CCO
H -1.78 -0.66 1.92
C 0.08 0.05 1.11
C -0.96 0.73 3.32
H 0.84 1.06 -4.18
C 0.89 -1.01 -2.58
C 1.05 -0.64 -1.11
C -0.20 -0.43 -0.30
H -0.74 -1.38 -0.28
H 0.73 -2.09 -2.63
O 0.87 -0.90 1.82
H 0.63 1.00 1.06
O 2.16 -0.59 -0.62
H 1.82 -0.77 -3.10
H -0.27 1.58 3.32
C 0.02 0.96 -3.47
H 0.26 1.52 -2.57
H 1.71 -0.96 1.34
C -1.20 0.26 1.90
H -1.90 1.07 3.76
H -0.85 0.27 -0.84
O -0.48 -0.30 4.16
H 0.24 -0.72 3.69
H -0.89 1.36 -3.91
H -1.80 1.01 1.37
O -0.23 -0.41 -3.19